**Bond dissociation enthalpy by substituent, calculated (gas phase, 298.15 K, machine-learned potential, ±0.02 eV)**

{"substituent": "vinyl", "molecule": "C=CC(CC1CCC1)N=O", "product": "C=C[C](CC1CCC1)N=O + [H]", "bond_dissociation_enthalpy_ev": 2.758}
{"substituent": "tert-butyl", "molecule": "CC(C)(C)C(CC1CCC1)N=O", "product": "CC(C)(C)[C](CC1CCC1)N=O + [H]", "bond_dissociation_enthalpy_ev": 2.913}
{"substituent": "silyl", "molecule": "O=NC([SiH3])CC1CCC1", "product": "O=N[C]([SiH3])CC1CCC1 + [H]", "bond_dissociation_enthalpy_ev": 2.918}
{"substituent": "propargyl", "molecule": "C#CCC(CC1CCC1)N=O", "product": "C#CC[C](CC1CCC1)N=O + [H]", "bond_dissociation_enthalpy_ev": 2.969}
{"substituent": "H", "molecule": "O=NCCC1CCC1", "product": "O=N[CH]CC1CCC1 + [H]", "bond_dissociation_enthalpy_ev": 3.001}
{"substituent": "fluoro", "molecule": "O=NC(F)CC1CCC1", "product": "O=N[C](F)CC1CCC1 + [H]", "bond_dissociation_enthalpy_ev": 3.108}
{"substituent": "trifluoromethoxy", "molecule": "O=NC(CC1CCC1)OC(F)(F)F", "product": "O=N[C](CC1CCC1)OC(F)(F)F + [H]", "bond_dissociation_enthalpy_ev": 3.171}

{"substituent": "diazomethyl", "molecule": "CC(O)CC=[N+]=[N-]", "product": "C[CH]O + [CH2]C=[N+]=[N-]", "bond_dissociation_enthalpy_ev": 3.004}
{"substituent": "vinyl", "molecule": "C=CCC(C)O", "product": "[CH2]C=C + C[CH]O", "bond_dissociation_enthalpy_ev": 3.172}
{"substituent": "phenyl", "molecule": "CC(O)Cc1ccccc1", "product": "C[CH]O + [CH2]c1ccccc1", "bond_dissociation_enthalpy_ev": 3.288}
{"substituent": "ethynyl", "molecule": "C#CCC(C)O", "product": "C#C[CH2] + C[CH]O", "bond_dissociation_enthalpy_ev": 3.337}
{"substituent": "azido", "molecule": "CC(O)CN=[N+]=[N-]", "product": "C[CH]O + [CH2]N=[N+]=[N-]", "bond_dissociation_enthalpy_ev": 3.453}
{"substituent": "dimethylamino", "molecule": "CC(O)CN(C)C", "product": "C[CH]O + [CH2]N(C)C", "bond_dissociation_enthalpy_ev": 3.496}
{"substituent": "methylthio", "molecule": "CSCC(C)O", "product": "[CH2]SC + C[CH]O", "bond_dissociation_enthalpy_ev": 3.504}
{"substituent": "cyano", "molecule": "CC(O)CC#N", "product": "C[CH]O + [CH2]C#N", "bond_dissociation_enthalpy_ev": 3.508}
{"substituent": "formyl", "molecule": "CC(O)CC=O", "product": "C[CH]O + [CH2]C=O", "bond_dissociation_enthalpy_ev": 3.540}
{"substituent": "amino", "molecule": "CC(O)CN", "product": "C[CH]O + [CH2]N", "bond_dissociation_enthalpy_ev": 3.554}
{"substituent": "mercapto", "molecule": "CC(O)CS", "product": "C[CH]O + [CH2]S", "bond_dissociation_enthalpy_ev": 3.569}
{"substituent": "acetamido", "molecule": "CC(=O)NCC(C)O", "product": "[CH2]NC(C)=O + C[CH]O", "bond_dissociation_enthalpy_ev": 3.576}
{"substituent": "nitroamino", "molecule": "CC(O)CN[N+](=O)[O-]", "product": "C[CH]O + [CH2]N[N+](=O)[O-]", "bond_dissociation_enthalpy_ev": 3.590}
{"substituent": "acetyl", "molecule": "CC(=O)CC(C)O", "product": "[CH2]C(C)=O + C[CH]O", "bond_dissociation_enthalpy_ev": 3.617}
{"substituent": "azidocarbonyl", "molecule": "CC(O)CC(=O)N=[N+]=[N-]", "product": "C[CH]O + [CH2]C(=O)N=[N+]=[N-]", "bond_dissociation_enthalpy_ev": 3.648}
{"substituent": "cyclopropyl", "molecule": "CC(O)CC1CC1", "product": "C[CH]O + [CH2]C1CC1", "bond_dissociation_enthalpy_ev": 3.654}
{"substituent": "tert-butyl", "molecule": "CC(O)CC(C)(C)C", "product": "C[CH]O + [CH2]C(C)(C)C", "bond_dissociation_enthalpy_ev": 3.666}
{"substituent": "peroxycarboxy", "molecule": "CC(O)CC(=O)OO", "product": "C[CH]O + [CH2]C(=O)OO", "bond_dissociation_enthalpy_ev": 3.679}
{"substituent": "hydroxy", "molecule": "CC(O)CO", "product": "C[CH]O + [CH2]O", "bond_dissociation_enthalpy_ev": 3.691}
{"substituent": "methoxy", "molecule": "COCC(C)O", "product": "[CH2]OC + C[CH]O", "bond_dissociation_enthalpy_ev": 3.694}
{"substituent": "methoxycarbonyl", "molecule": "COC(=O)CC(C)O", "product": "[CH2]C(=O)OC + C[CH]O", "bond_dissociation_enthalpy_ev": 3.705}
{"substituent": "nitrosooxy", "molecule": "CC(O)CON=O", "product": "C[CH]O + [CH2]ON=O", "bond_dissociation_enthalpy_ev": 3.710}
{"substituent": "methyl", "molecule": "CCC(C)O", "product": "[CH2]C + C[CH]O", "bond_dissociation_enthalpy_ev": 3.718}
{"substituent": "carbamoyl", "molecule": "CC(O)CC(N)=O", "product": "C[CH]O + [CH2]C(N)=O", "bond_dissociation_enthalpy_ev": 3.746}
{"substituent": "H", "molecule": "CC(C)O", "product": "[CH3] + C[CH]O", "bond_dissociation_enthalpy_ev": 3.762}
{"substituent": "chloro", "molecule": "CC(O)CCl", "product": "C[CH]O + [CH2]Cl", "bond_dissociation_enthalpy_ev": 3.765}
{"substituent": "acetoxy", "molecule": "CC(=O)OCC(C)O", "product": "[CH2]OC(C)=O + C[CH]O", "bond_dissociation_enthalpy_ev": 3.782}
{"substituent": "benzyl", "molecule": "CC(O)CCc1ccccc1", "product": "C[CH]O + [CH2]Cc1ccccc1", "bond_dissociation_enthalpy_ev": 3.790}
{"substituent": "nitrooxy", "molecule": "CC(O)CO[N+](=O)[O-]", "product": "C[CH]O + [CH2]O[N+](=O)[O-]", "bond_dissociation_enthalpy_ev": 3.796}
{"substituent": "hydroxymethyl", "molecule": "CC(O)CCO", "product": "C[CH]O + [CH2]CO", "bond_dissociation_enthalpy_ev": 3.828}
{"substituent": "nitro", "molecule": "CC(O)C[N+](=O)[O-]", "product": "C[CH]O + [CH2][N+](=O)[O-]", "bond_dissociation_enthalpy_ev": 3.840}
{"substituent": "phosphono", "molecule": "CC(O)CP(=O)(O)O", "product": "C[CH]O + [CH2]P(=O)(O)O", "bond_dissociation_enthalpy_ev": 3.874}
{"substituent": "trifluoromethyl", "molecule": "CC(O)CC(F)(F)F", "product": "C[CH]O + [CH2]C(F)(F)F", "bond_dissociation_enthalpy_ev": 3.883}
{"substituent": "aminomethyl", "molecule": "CC(O)CCN", "product": "C[CH]O + [CH2]CN", "bond_dissociation_enthalpy_ev": 3.886}
{"substituent": "fluoro", "molecule": "CC(O)CF", "product": "C[CH]O + [CH2]F", "bond_dissociation_enthalpy_ev": 3.887}
{"substituent": "dimethylphosphoryl", "molecule": "CC(O)CP(C)(C)=O", "product": "C[CH]O + [CH2]P(C)(C)=O", "bond_dissociation_enthalpy_ev": 3.921}
{"substituent": "dimethoxyphosphoryloxy", "molecule": "COP(=O)(OC)OCC(C)O", "product": "[CH2]OP(=O)(OC)OC + C[CH]O", "bond_dissociation_enthalpy_ev": 3.930}
{"substituent": "methylsulfonyl", "molecule": "CC(O)CS(C)(=O)=O", "product": "C[CH]O + [CH2]S(C)(=O)=O", "bond_dissociation_enthalpy_ev": 3.966}
{"substituent": "phosphonooxy", "molecule": "CC(O)COP(=O)(O)O", "product": "C[CH]O + [CH2]OP(=O)(O)O", "bond_dissociation_enthalpy_ev": 3.996}
{"substituent": "sulfooxy", "molecule": "CC(O)COS(=O)(=O)O", "product": "C[CH]O + [CH2]OS(=O)(=O)O", "bond_dissociation_enthalpy_ev": 4.055}

{"substituent": "amino", "molecule": "NC(CC(F)F)N=O", "product": "N[C](CC(F)F)N=O + [H]", "bond_dissociation_enthalpy_ev": 2.839}
{"substituent": "aminomethyl", "molecule": "NCC(CC(F)F)N=O", "product": "NC[C](CC(F)F)N=O + [H]", "bond_dissociation_enthalpy_ev": 2.943}
{"substituent": "cyano", "molecule": "N#CC(CC(F)F)N=O", "product": "N#C[C](CC(F)F)N=O + [H]", "bond_dissociation_enthalpy_ev": 2.951}
{"substituent": "propargyl", "molecule": "C#CCC(CC(F)F)N=O", "product": "C#CC[C](CC(F)F)N=O + [H]", "bond_dissociation_enthalpy_ev": 2.977}
{"substituent": "cyanomethyl", "molecule": "N#CCC(CC(F)F)N=O", "product": "N#CC[C](CC(F)F)N=O + [H]", "bond_dissociation_enthalpy_ev": 3.012}
{"substituent": "H", "molecule": "O=NCCC(F)F", "product": "O=N[CH]CC(F)F + [H]", "bond_dissociation_enthalpy_ev": 3.034}
{"substituent": "dimethylphosphino", "molecule": "CP(C)C(CC(F)F)N=O", "product": "CP(C)[C](CC(F)F)N=O + [H]", "bond_dissociation_enthalpy_ev": 3.042}
{"substituent": "acetamido", "molecule": "CC(=O)NC(CC(F)F)N=O", "product": "CC(=O)N[C](CC(F)F)N=O + [H]", "bond_dissociation_enthalpy_ev": 3.052}